**Enthalpies of isomers of C8H11ClN4O2 (computed, isolated molecules, 298.15 K, machine-learned potential, ±0.2 kcal/mol)**

isomer	relative enthalpy (kcal/mol)
N#CC[C@@H]1CCN(/C=N\O)[C@]1(Cl)C(N)=O	2.2
N#CC[C@@H]1CCN(/C=N\O)[C@@]1(Cl)C(N)=O	1.3
N#CC[C@@H]1CCN(/C=N/O)[C@]1(Cl)C(N)=O	0.4
N#CC[C@@H]1CCN(/C=N/O)[C@@]1(Cl)C(N)=O	0.0